Computed bond lengths and angles (isolated molecules, atoms numbered as in the SMILES, hydrogens last)

**C=CCC(Cl)CC=C**

bond: length (Å)
C1=C2: 1.332
C2-C3: 1.498
C3-C4: 1.523
C4-Cl5: 1.802
C4-C6: 1.525
C6-C7: 1.497
C7=C8: 1.332

angle: value (degrees)
C1-C2-C3: 124.2
C2-C3-C4: 111.5
C3-C4-Cl5: 108.9
C3-C4-C6: 114.0
Cl5-C4-C6: 109.7
C4-C6-C7: 114.0
C6-C7-C8: 123.7

**C=CC[C@H](Cl)CC=O**

bond: length (Å)
C1=C2: 1.333
C2-C3: 1.496
C3-C4: 1.526
C4-Cl5: 1.802
C4-C6: 1.516
C6-C7: 1.503
C7=O8: 1.208

angle: value (degrees)
C1-C2-C3: 123.7
C2-C3-C4: 113.8
C3-C4-Cl5: 109.7
C3-C4-C6: 114.1
Cl5-C4-C6: 108.0
C4-C6-C7: 113.7
C6-C7-O8: 124.7

**C=CC[C@H](Cl)CCN**

bond: length (Å)
C1=C2: 1.332
C2-C3: 1.498
C3-C4: 1.524
C4-Cl5: 1.803
C4-C6: 1.516
C6-C7: 1.520
C7-N8: 1.463

angle: value (degrees)
C1-C2-C3: 124.5
C2-C3-C4: 111.7
C3-C4-Cl5: 108.4
C3-C4-C6: 113.3
Cl5-C4-C6: 109.3
C4-C6-C7: 113.6
C6-C7-N8: 110.0